**Geometry (computed, isolated molecules, Å, at the energy minimum)**

26
C7H13NO4S
C -0.9267 -0.5856 1.9876
H 0.7385 -1.4953 -2.3742
H -1.3589 -0.3719 2.9665
H -2.6559 2.4183 -2.0549
C -1.0292 0.1163 -0.4235
H -2.7189 -0.2599 0.8248
C 2.8168 -1.6652 -0.5280
H -2.0224 2.6770 -0.4189
H 3.8295 -1.5519 -0.1498
O 2.4457 0.9541 -0.4409
C -2.4346 1.9409 -1.1066
O -1.4766 0.9308 -1.4070
H 0.3834 0.2465 -2.4975
H -3.3479 1.5155 -0.6951
O 1.4258 -0.9498 2.2849
S 2.4482 -0.1645 -1.4299
O 0.7183 1.0915 1.6660
H -0.9540 -1.6608 1.8374
H 2.1157 -1.7833 0.2929
H -1.8263 1.1991 1.2082
H 1.5824 1.1530 1.2096
H 2.7716 -2.4993 -1.2269
C 0.7067 -0.5509 -1.8282
C -1.7133 0.1566 0.9156
C 0.5322 -0.1921 2.0043
N -0.0500 -0.6691 -0.6165

Structure: CO/C(CCC(=O)O)=N\C[S@](C)=O

18
C6H12
H 2.1804 0.9148 -0.1802
H 2.6178 -0.4605 0.8425
C -0.5275 0.7569 0.1887
C 0.4937 -0.3163 0.4228
C -1.2803 0.1439 -2.1579
H 1.8355 0.9539 1.5490
H -0.8827 -1.6526 1.4447
H -0.6546 1.4464 1.0196
H -1.0163 0.7661 -3.0141
H -1.9660 1.7919 -0.8841
C 0.0837 -1.1799 1.6145
H -0.5843 -0.6898 -2.1216
H 0.8222 -1.9593 1.8031
C -1.2773 0.9543 -0.8992
H 0.5611 -0.9554 -0.4583
C 1.8657 0.3094 0.6687
H 0.0048 -0.5677 2.5148
H -2.2761 -0.2560 -2.3530

Structure: C/C=C\C(C)C

21
C9H12
H -1.7176 0.6430 1.1145
H -0.6873 -0.2612 -0.9836
H -0.6092 -0.3315 2.0611
C 0.6756 -1.5608 -0.0109
C -0.6271 -0.8065 -0.0385
C 1.0586 2.3455 -1.1426
C -1.7537 -1.7417 0.0301
H 0.8712 2.9840 -1.9939
H 1.3340 0.8816 1.0130
H -3.4883 -3.1935 0.1856
H 2.5174 -2.0496 -0.9067
H 1.4379 -0.8814 -1.8506
C -0.7173 0.2059 1.1172
H 0.2552 1.9315 1.9206
C 0.1469 2.1759 -0.1861
H -0.8099 2.6823 -0.2738
H 0.8429 -2.1822 0.8625
C 1.5939 -1.4928 -0.9717
C 0.3321 1.3133 1.0231
C -2.6757 -2.5135 0.1208
H 2.0203 1.8517 -1.0900

Structure: C#C[C@H](C=C)CCC=C

19
C6H9NO3
C 0.2082 -2.2122 -3.0876
C -0.4185 1.5991 2.1927
H 1.7058 1.0217 2.0093
H 1.1292 -1.7810 -3.4752
O -0.0874 -2.2805 -0.6986
H 0.7130 1.9293 3.8916
H -0.5945 -1.9434 -3.7701
O -1.5261 1.6654 1.6851
H -1.3535 -0.2648 -0.0009
H 0.3039 -3.2896 -3.0203
N -0.1596 2.1004 3.4321
C 0.7469 0.9961 1.5083
C -0.0690 -1.6509 -1.7252
C 0.6542 0.4215 0.3057
H 1.5494 -0.0018 -0.1319
H -0.9349 2.4405 3.9703
O -0.2890 -0.3246 -1.7845
C -0.5865 0.3004 -0.5236
H -0.9915 1.2744 -0.7771

Structure: CC(=O)OC/C=C\C(N)=O

29
C13H14N2
H 0.9666 -1.5734 -2.7361
C 1.5072 -1.7469 -1.8059
N -0.9768 0.2246 1.5476
H -1.2617 -1.9755 0.2369
H -1.1695 -1.9912 -1.5154
C -1.6346 1.2171 2.2428
H 2.4458 -1.0936 0.6451
C -2.2907 0.9300 3.4682
C -0.6026 -2.1829 -0.6046
H -0.3492 -3.2433 -0.5750
C -0.7611 2.1340 0.3944
C -1.5256 2.4039 1.5674
C 0.3291 0.1436 -0.6144
C 0.7273 0.9930 -1.6350
C 0.6791 -1.3394 -0.5881
H 1.7323 -2.8115 -1.7429
H -1.9444 3.3437 1.8809
H 0.7565 2.9616 -2.4979
H -0.5777 4.0007 -0.6858
C -0.3318 2.9485 -0.6643
H 1.0038 -1.4222 1.5896
H 2.4527 -1.2066 -1.8468
C -0.4288 0.7590 0.4055
H 1.3105 0.5965 -2.4519
N -2.8198 0.6756 4.4675
C 1.5150 -1.6603 0.6583
H -0.9202 -0.7283 1.8500
H 1.7605 -2.7228 0.6763
C 0.4082 2.3659 -1.6663

Structure: CC(C)(C)c1cccc2cc(C#N)[nH]c12